Calculated conformers (gas phase, atoms numbered as in the SMILES, hydrogens last, ±0.004 eV):

**N#C/C=C/C=C\C=C\c1ccncc1**

conformer	shape	relative energy (eV)
1	C3-C4-C5-C6 -180°; C5-C6-C7-C8 179°; C7-C8-C9-C10 -177°	0.000
2	C3-C4-C5-C6 173°; C5-C6-C7-C8 -40°; C7-C8-C9-C10 167°	0.141

**CCc1ccc2ccc([N+](=O)[O-])cc2n1**

conformer	shape	relative energy (eV)
1	C1-C2-C3-C4 -87°; C8-C9-N10-O11 0°	0.000
2	C1-C2-C3-C4 -180°; C8-C9-N10-O11 -1°	0.005

**CN(C)c1ccc(O[N+](=O)[O-])cc1**

conformer	shape	relative energy (eV)
1	C1-N2-C4-C5 164°; C6-C7-O8-N9 -90°; C7-O8-N9-O10 -179°	0.000
2	C1-N2-C4-C5 -165°; C6-C7-O8-N9 -89°; C7-O8-N9-O10 0°	0.003

**COC(=O)CN(C=O)COCOC(=O)n1c(F)nnc1F**

conformer	shape	relative energy (eV)
1	C1-O2-C3-O4 0°; O2-C3-C5-N6 -145°; C3-C5-N6-C7 121°; C5-N6-C7-O8 -7°; C5-N6-C9-O10 -62°	0.000
2	C1-O2-C3-O4 1°; O2-C3-C5-N6 -160°; C3-C5-N6-C7 -80°; C5-N6-C7-O8 169°; C5-N6-C9-O10 -60°	0.054
3	C1-O2-C3-O4 0°; O2-C3-C5-N6 176°; C3-C5-N6-C7 -123°; C5-N6-C7-O8 -169°; C5-N6-C9-O10 82°	0.064
4	C1-O2-C3-O4 0°; O2-C3-C5-N6 -175°; C3-C5-N6-C7 91°; C5-N6-C7-O8 5°; C5-N6-C9-O10 -74°	0.102